**Reaction enthalpies from bond strengths (computed, isolated molecules, 298.15 K, bond dissociation enthalpies in kJ/mol, machine-learned potential, ±2 kJ/mol)**

O=[N+]([O-])CCCCO + ammonia, N -> NCC[N+](=O)[O-] + ethanol, CCO; broken C-C in O=[N+]([O-])CCCCO 385.0, N-H in ammonia, N 448.6; formed C-N in NCC[N+](=O)[O-] 365.3, C-H in ethanol, CCO 426.3; ΔH 833.6 - 791.6 = 42.0 kJ/mol

O=[N+]([O-])CCCS + chloromethane, CCl -> CC[N+](=O)[O-] + SCCCl; broken C-C in O=[N+]([O-])CCCS 378.2, C-Cl in chloromethane, CCl 349.7; formed C-C in CC[N+](=O)[O-] 381.0, C-Cl in SCCCl 351.1; ΔH 727.9 - 732.1 = -4.2 kJ/mol

OCCCCCBr + water, O -> OCCBr + 1-propanol, CCCO; broken C-C in OCCCCCBr 365.6, O-H in water, O 496.4; formed C-O in OCCBr 389.3, C-H in 1-propanol, CCCO 424.7; ΔH 862.0 - 814.0 = 48.0 kJ/mol

OCCCc1cccs1 + hydrogen sulfide, S -> 2-mercaptothiophene, Sc1cccs1 + 1-propanol, CCCO; broken C-C in OCCCc1cccs1 455.3, S-H in hydrogen sulfide, S 380.5; formed C-S in 2-mercaptothiophene, Sc1cccs1 384.5, C-H in 1-propanol, CCCO 424.7; ΔH 835.8 - 809.2 = 26.6 kJ/mol

[N-]=[N+]=CCCCC1CC1 + hydrogen bromide, Br -> [N-]=[N+]=CCCCBr + cyclopropane, C1CC1; broken C-C in [N-]=[N+]=CCCCC1CC1 412.1, Br-H in hydrogen bromide, Br 364.7; formed C-Br in [N-]=[N+]=CCCCBr 299.7, C-H in cyclopropane, C1CC1 454.7; ΔH 776.8 - 754.4 = 22.4 kJ/mol